Distorted molecules: calculated forces (kJ/mol/Å, ±0.9) and positions (Å); atoms in the order of the SMILES, hydrogens last

N#C[C@@H]1[C@H]2C=CC=C[C@@H]12:

Energy above the relaxed shape: 60.3 kJ/mol

16
forces, positions
N 9.9 7.6 14.2 -1.227 -3.517 1.097
C -6.7 118.9 -145.4 -0.950 -2.504 0.609
C 317.9 -200.5 933.9 -0.637 -1.221 -0.093
C -111.0 19.5 -74.7 0.762 -0.662 0.375
C 13.2 16.2 8.5 1.474 0.110 -0.652
C 4.0 -0.1 1.8 0.949 1.234 -1.175
C 0.5 5.7 -0.1 -0.262 1.825 -0.634
C 8.5 15.5 12.7 -0.906 1.273 0.410
C 9.7 -41.4 -128.3 -0.515 -0.038 0.944
H -210.8 108.2 -590.9 -0.955 -1.067 -0.975
H -16.3 -23.4 -12.2 1.357 -1.269 1.041
H -0.7 -1.3 -2.0 2.446 -0.242 -0.968
H -0.4 -0.3 -1.6 1.483 1.767 -1.949
H -0.9 -0.5 -1.0 -0.590 2.779 -1.024
H -0.4 -1.3 -2.5 -1.722 1.793 0.892
H -16.6 -22.7 -12.4 -0.748 -0.243 1.979

C=CCO/C=C/CN:

Energy above the relaxed shape: 396.4 kJ/mol

19
forces, positions
C 61.4 -281.8 -169.4 -0.088 -1.956 -3.301
C 196.2 348.7 346.1 0.050 -0.736 -2.928
C -361.3 -61.8 -385.3 0.375 -0.398 -1.369
O 31.5 -460.1 -1023.2 -0.658 0.582 -1.022
C -494.8 825.8 978.7 -0.568 0.927 0.092
C 644.4 -482.6 374.6 0.129 0.690 1.133
C -1177.1 -395.3 -602.2 0.218 1.147 2.626
N 28.8 2.6 60.9 -0.121 0.067 3.500
H -47.7 96.6 -33.8 0.038 -2.888 -2.709
H -50.6 -101.3 -7.2 -0.027 -1.988 -4.383
H -48.6 -65.1 114.6 0.198 0.067 -3.701
H 202.9 27.3 31.7 1.246 0.150 -1.253
H 47.2 31.1 -3.8 0.210 -1.303 -0.776
H 136.0 -137.0 -66.9 -1.389 1.774 0.353
H -148.6 189.8 4.6 0.918 -0.223 1.032
H 20.0 34.5 78.3 -0.599 1.896 2.550
H 945.4 478.9 235.5 0.975 1.593 2.809
H -116.5 -143.5 -57.1 -0.002 0.532 4.427
H 130.9 93.2 124.1 -1.050 -0.338 3.209

C[S@@](=O)CSC(=O)CC(=O)O:

Energy above the relaxed shape: 21.9 kJ/mol

19
forces, positions
C -75.3 44.2 -87.7 2.055 1.036 -0.443
S 83.1 -20.7 -116.5 1.274 2.671 -0.583
O 3.0 -13.8 116.1 0.857 2.817 -2.022
C -74.5 96.5 -49.3 -0.167 2.333 0.421
S 11.3 -24.1 36.7 -1.255 1.090 -0.243
C -98.9 -97.0 -160.5 -0.810 -0.194 0.903
O 60.2 32.6 77.8 -0.031 -0.127 1.799
C -88.4 -23.4 171.2 -1.525 -1.500 0.536
C 216.0 138.5 -39.5 -0.676 -2.437 -0.245
O -98.1 -54.4 22.5 0.412 -2.106 -0.691
O 16.2 -139.8 -77.6 -1.200 -3.631 -0.392
H 41.5 -12.3 54.7 2.228 0.831 0.592
H 13.4 0.2 -1.4 1.345 0.311 -0.848
H 0.7 -2.0 31.2 2.940 1.076 -1.079
H 20.8 -49.4 30.7 -0.708 3.298 0.392
H 6.0 10.2 19.0 0.133 2.038 1.420
H -2.5 20.3 -14.0 -2.460 -1.346 0.002
H 31.6 32.2 -81.5 -1.821 -1.990 1.504
H -65.7 62.1 68.2 -0.578 -4.153 -0.962

C=CC/C=C/OCC(=C)C(F)(F)F:

Energy above the relaxed shape: 103.0 kJ/mol

24
forces, positions
C 4.0 -4.5 3.4 0.931 -0.913 -2.535
C -3.6 4.0 -0.2 0.194 0.041 -3.100
C 1.6 0.6 -0.2 -0.557 1.114 -2.359
C -0.1 0.0 -3.2 -0.563 0.944 -0.872
C 0.7 1.8 -1.2 0.030 1.824 -0.067
O 0.4 1.8 2.0 0.106 1.803 1.294
C 2.1 7.5 -0.4 -0.575 0.759 1.951
C 16.3 -38.2 1.9 0.186 -0.543 1.925
C 185.8 -366.7 9.7 1.445 -0.673 1.526
C 3.3 -11.9 2.6 -0.601 -1.725 2.401
F 0.5 1.2 -1.1 -1.136 -1.492 3.611
F -12.1 3.1 2.6 0.122 -2.839 2.494
F 0.5 1.2 -0.3 -1.627 -1.983 1.573
H -0.3 -0.2 -2.1 1.044 -0.979 -1.461
H -0.7 0.7 0.8 1.443 -1.649 -3.138
H -0.3 0.2 -1.5 0.111 0.072 -4.180
H -1.2 -0.8 0.1 -0.131 2.088 -2.618
H 0.7 0.0 0.6 -1.585 1.133 -2.735
H -0.4 -1.4 0.8 -1.042 0.056 -0.479
H -0.7 -0.7 0.3 0.541 2.696 -0.451
H 0.6 -1.8 -0.5 -1.572 0.624 1.524
H 1.0 -0.9 -0.7 -0.696 1.085 2.983
H -217.4 420.6 -10.2 2.092 -1.917 1.554
H 19.2 -15.4 -3.3 1.989 0.188 1.168

N#C[C@@H]1C=C1c1ccc(N)cc1:

Energy above the relaxed shape: 630.6 kJ/mol

20
forces, positions
N -272.9 -491.7 -63.6 -0.076 3.780 -2.551
C 337.0 649.8 176.6 -0.719 2.733 -2.532
C 201.6 -133.1 -1143.9 -1.589 1.754 -1.894
C 57.1 -184.9 539.0 -2.468 1.834 -0.900
C -306.4 56.5 253.5 -1.358 1.027 -0.754
C 428.0 18.7 -209.3 -0.599 0.026 -0.126
C -278.1 151.5 -91.5 0.798 -0.348 -0.722
C -1972.3 638.0 996.6 1.747 -1.078 -0.051
C 745.6 -102.7 -563.4 1.321 -1.617 1.252
N -104.5 -32.9 -182.1 2.218 -2.498 1.749
C -1071.3 352.5 605.0 0.297 -1.188 1.799
C 104.3 -270.2 371.0 -0.739 -0.288 1.141
H 30.6 69.7 131.6 -1.923 1.128 -2.860
H -117.0 54.8 31.7 -3.346 2.177 -0.467
H 84.2 -99.5 157.5 0.823 0.103 -1.780
H 1745.4 -609.0 -1043.0 2.397 -1.306 -0.479
H 139.0 -10.3 -5.7 3.103 -2.485 1.344
H 40.8 -99.2 364.8 2.067 -2.611 2.668
H 158.7 46.0 -295.7 -0.117 -1.487 2.932
H 50.0 -3.9 -29.0 -1.616 -0.010 1.741

Clc1ccc([C@@H]2C[C@H]2C2CC2)cc1:

Energy above the relaxed shape: 30.4 kJ/mol

26
forces, positions
Cl -23.2 0.8 -19.5 2.560 -3.313 3.680
C 108.7 168.4 124.8 1.654 -2.461 2.454
C -67.8 -59.7 -65.0 1.493 -1.059 2.622
C 36.2 -89.7 44.3 0.803 -0.350 1.638
C -9.5 170.1 40.2 0.317 -1.025 0.498
C -174.7 -7.3 -19.0 -0.427 -0.243 -0.510
C -147.8 90.0 -51.0 -0.070 -0.338 -1.963
C -45.3 -4.1 -69.1 0.188 0.941 -1.171
C -58.9 -65.2 70.9 -0.572 2.198 -1.496
C -18.8 -155.5 89.5 -2.084 2.232 -1.502
C 39.4 46.3 -130.7 -1.332 2.885 -0.381
C 67.6 -184.7 -12.8 0.525 -2.352 0.356
C -109.5 -125.6 -118.0 1.260 -3.075 1.322
H 14.0 14.7 21.0 1.849 -0.588 3.516
H 5.0 12.2 -4.2 0.622 0.706 1.756
H 93.2 5.8 -0.1 -1.528 -0.198 -0.334
H 97.6 -62.7 -30.8 0.745 -0.948 -2.216
H 92.7 6.3 98.1 -0.898 -0.322 -2.725
H 31.8 5.7 0.5 1.211 1.108 -0.890
H 26.3 41.5 -36.9 -0.094 2.817 -2.217
H 0.6 19.5 -19.2 -2.613 2.839 -2.208
H 45.4 82.8 -49.5 -2.615 1.295 -1.209
H 0.3 48.1 23.5 -1.311 3.951 -0.398
H -17.0 -41.3 83.3 -1.277 2.420 0.563
H 9.1 33.8 27.5 0.168 -2.898 -0.523
H 4.4 49.6 2.4 1.403 -4.155 1.199

C#CCCN(C)/C=C/c1ccc([N+](=O)[O-])cc1:

Energy above the relaxed shape: 50.8 kJ/mol

31
forces, positions
C -0.1 30.3 18.1 -2.943 -0.197 1.507
C -41.5 -136.6 -36.4 -2.727 0.931 1.880
C 133.1 91.5 -74.7 -2.427 2.268 2.261
C 62.7 118.5 153.9 -1.442 2.928 1.239
N -26.8 16.7 55.1 -0.147 2.289 1.116
C -117.5 156.0 -3.7 0.753 2.311 2.257
C -117.0 64.8 -62.1 -0.054 1.245 0.257
C 259.4 -290.6 1.4 0.898 0.345 0.237
C -21.5 219.9 163.1 1.008 -0.807 -0.750
C -34.1 -55.2 -50.7 2.138 -1.594 -0.728
C -222.3 23.5 -115.6 2.308 -2.662 -1.580
C -57.0 83.0 -15.5 1.285 -2.916 -2.504
N -101.2 98.9 39.0 1.410 -4.046 -3.462
O -2.0 17.7 9.3 0.486 -4.248 -4.243
O 108.3 -65.2 9.0 2.411 -4.711 -3.404
C 99.7 -258.1 -110.1 0.134 -2.065 -2.573
C -92.6 87.8 -10.8 0.012 -1.069 -1.670
H 0.8 -14.4 -8.8 -3.162 -1.195 1.233
H -74.2 43.9 2.5 -3.304 2.871 2.314
H 24.2 -0.7 64.2 -1.964 2.287 3.227
H -45.7 -9.3 -88.8 -1.885 2.963 0.277
H -30.2 -107.9 -14.9 -1.255 4.003 1.540
H 23.4 -34.2 -13.5 0.540 3.247 2.799
H 92.1 6.9 -39.4 1.762 2.329 1.933
H -31.1 -84.4 40.6 0.640 1.504 2.945
H -7.4 12.1 2.3 -0.831 1.208 -0.495
H -78.5 4.0 -85.1 1.691 0.338 1.029
H 113.7 46.4 114.2 2.882 -1.423 -0.024
H 142.4 -93.8 9.0 3.128 -3.294 -1.548
H 29.7 24.5 34.0 -0.630 -2.317 -3.316
H 11.1 3.9 14.2 -0.888 -0.467 -1.716

Clc1ccco1:

Energy above the relaxed shape: 22.0 kJ/mol

9
forces, positions
Cl 86.4 -55.8 62.4 2.034 -1.069 1.631
C -109.5 160.9 23.7 0.848 -0.477 0.645
C 26.3 72.8 36.9 0.159 0.704 0.691
C 63.1 -142.4 31.2 -0.739 0.693 -0.419
C -205.0 -56.8 -294.1 -0.536 -0.525 -0.975
O 80.6 -112.0 -6.4 0.400 -1.231 -0.357
H 14.4 -39.9 -14.2 0.279 1.518 1.400
H -45.4 84.9 -5.1 -1.481 1.356 -0.757
H 89.0 88.1 165.7 -1.019 -1.032 -1.883